Conformers, calculated (isolated molecules, atoms numbered as in the SMILES, hydrogens last, ±0.4 kJ/mol):

**CC(C)[C@H]1COO1**

{"conformer": "1", "shape": "C1-C2-C4-C5 -164°", "relative_energy_kj_per_mol": 0.00}
{"conformer": "2", "shape": "C1-C2-C4-C5 -47°", "relative_energy_kj_per_mol": 3.68}
{"conformer": "3", "shape": "C1-C2-C4-C5 -49°", "relative_energy_kj_per_mol": 4.09}

**NNCC(=O)C1CCCCCC1**

{"conformer": "1", "shape": "H13-N1-N2-C3 -156°; N1-N2-C3-C4 -64°; N2-C3-C4-O5 -16°; C3-C4-C6-C7 149°", "relative_energy_kj_per_mol": 0.00}
{"conformer": "2", "shape": "H13-N1-N2-C3 -86°; N1-N2-C3-C4 62°; N2-C3-C4-O5 17°; C3-C4-C6-C7 79°", "relative_energy_kj_per_mol": 4.82}
{"conformer": "3", "shape": "H13-N1-N2-C3 -80°; N1-N2-C3-C4 -63°; N2-C3-C4-O5 1°; C3-C4-C6-C7 92°", "relative_energy_kj_per_mol": 6.49}
{"conformer": "4", "shape": "H13-N1-N2-C3 41°; N1-N2-C3-C4 -61°; N2-C3-C4-O5 -13°; C3-C4-C6-C7 -72°", "relative_energy_kj_per_mol": 10.36}
{"conformer": "5", "shape": "H13-N1-N2-C3 -91°; N1-N2-C3-C4 159°; N2-C3-C4-O5 -24°; C3-C4-C6-C7 -86°", "relative_energy_kj_per_mol": 11.61}

**O=C/C=N/CCc1ccccc1**

{"conformer": "1", "shape": "O1-C2-C3-N4 179°; C3-N4-C5-C6 108°; N4-C5-C6-C7 -67°; C5-C6-C7-C8 93°", "relative_energy_kj_per_mol": 0.00}
{"conformer": "2", "shape": "O1-C2-C3-N4 180°; C3-N4-C5-C6 107°; N4-C5-C6-C7 -66°; C5-C6-C7-C8 -80°", "relative_energy_kj_per_mol": 0.01}
{"conformer": "3", "shape": "O1-C2-C3-N4 179°; C3-N4-C5-C6 -122°; N4-C5-C6-C7 -177°; C5-C6-C7-C8 -93°", "relative_energy_kj_per_mol": 3.21}
{"conformer": "4", "shape": "O1-C2-C3-N4 -180°; C3-N4-C5-C6 126°; N4-C5-C6-C7 66°; C5-C6-C7-C8 -94°", "relative_energy_kj_per_mol": 6.94}

**O=C/C=N\CCc1ccccc1**

{"conformer": "1", "shape": "O1-C2-C3-N4 179°; C3-N4-C5-C6 -96°; N4-C5-C6-C7 72°; C5-C6-C7-C8 -93°", "relative_energy_kj_per_mol": 0.00}
{"conformer": "2", "shape": "O1-C2-C3-N4 -179°; C3-N4-C5-C6 -101°; N4-C5-C6-C7 -176°; C5-C6-C7-C8 -95°", "relative_energy_kj_per_mol": 8.64}
{"conformer": "3", "shape": "O1-C2-C3-N4 -180°; C3-N4-C5-C6 180°; N4-C5-C6-C7 180°; C5-C6-C7-C8 -88°", "relative_energy_kj_per_mol": 9.68}